Molecules relaxed and distorted, calculated positions (Å). Atoms in the order of the SMILES, hydrogens last

NC/C=C(\c1ccco1)C1CC1

Relaxed:
25
positions
N -2.947 0.978 1.183
C -1.839 0.178 1.717
C -0.464 0.651 1.326
C 0.231 0.324 0.221
C -0.255 -0.534 -0.850
C 0.404 -1.146 -1.877
C -0.582 -1.830 -2.650
C -1.769 -1.582 -2.045
O -1.595 -0.795 -0.951
C 1.609 0.840 -0.024
C 2.524 1.214 1.102
C 2.794 -0.033 0.308
H -2.829 1.947 1.449
H -2.905 0.950 0.173
H -1.994 -0.850 1.402
H -1.915 0.195 2.804
H 0.010 1.355 2.000
H 1.465 -1.114 -2.046
H -0.430 -2.424 -3.534
H -2.781 -1.875 -2.255
H 1.712 1.421 -0.932
H 3.175 2.061 0.952
H 2.167 1.088 2.112
H 3.632 -0.040 -0.373
H 2.580 -0.977 0.788

6.331 eV higher:
25
positions
N -2.951 0.888 1.146
C -1.779 0.127 1.727
C -0.355 0.557 1.400
C 0.343 0.483 0.214
C -0.343 -0.489 -0.802
C 0.485 -1.271 -1.860
C -0.578 -1.851 -2.718
C -1.802 -1.522 -2.039
O -1.648 -0.864 -0.826
C 1.700 0.761 0.150
C 2.483 1.188 1.039
C 2.807 0.058 0.289
H -2.785 1.976 1.398
H -2.925 0.959 0.187
H -1.872 -0.804 1.397
H -1.787 0.258 2.909
H 0.024 1.321 1.993
H 1.435 -1.023 -2.136
H -0.403 -2.480 -3.570
H -2.800 -1.920 -2.239
H 1.783 1.449 -1.008
H 3.136 2.106 0.875
H 2.172 1.085 2.186
H 3.652 -0.138 -0.328
H 2.649 -0.983 0.714

C#CCCNC(=O)[C@@H](N)C1CCC1

Relaxed:
29
positions
C -3.674 0.685 0.251
C -3.047 0.908 -0.756
C -2.251 1.205 -1.943
C -1.186 2.270 -1.664
N -0.263 1.863 -0.632
C 0.687 0.936 -0.882
O 0.926 0.500 -1.999
C 1.420 0.415 0.346
N 1.313 1.346 1.468
C 0.795 -0.908 0.749
C 0.885 -2.109 -0.216
C 1.107 -3.017 1.013
C 1.533 -1.762 1.807
H -4.238 0.479 1.126
H -2.904 1.549 -2.747
H -1.751 0.300 -2.290
H -1.656 3.201 -1.354
H -0.621 2.446 -2.576
H -0.439 2.069 0.338
H 2.450 0.226 0.026
H 1.574 0.878 2.326
H 1.948 2.127 1.351
H -0.240 -0.735 1.054
H 1.779 -2.038 -0.834
H 0.031 -2.306 -0.858
H 0.166 -3.418 1.387
H 1.828 -3.826 0.925
H 1.220 -1.681 2.847
H 2.611 -1.603 1.741

1.135 eV higher:
29
positions
C -3.674 0.685 0.251
C -3.047 0.908 -0.756
C -2.251 1.205 -1.943
C -1.186 2.270 -1.664
N -0.263 1.863 -0.632
C 0.687 0.936 -0.882
O 0.926 0.500 -1.999
C 1.420 0.415 0.346
N 1.313 1.346 1.468
C 0.795 -0.908 0.749
C 1.056 -2.070 -0.088
C 1.107 -3.017 1.013
C 1.533 -1.762 1.807
H -4.238 0.479 1.126
H -2.904 1.549 -2.747
H -1.751 0.300 -2.290
H -1.656 3.201 -1.354
H -0.621 2.446 -2.576
H -0.439 2.069 0.338
H 2.450 0.226 0.026
H 1.574 0.878 2.326
H 1.948 2.127 1.351
H -0.240 -0.735 1.054
H 1.779 -2.038 -0.834
H 0.031 -2.306 -0.858
H 0.166 -3.418 1.387
H 1.828 -3.826 0.925
H 1.220 -1.681 2.847
H 2.611 -1.603 1.741